## Bond strengths, calculated (isolated molecules, 298.15 K, ±0.5 kcal/mol)

### CN(C)C1CC(N)CCC1=O

| bond | radicals formed | bond dissociation enthalpy (kcal/mol) |
| --- | --- | --- |
| C-N | [CH3] + C[N]C1CC(N)CCC1=O | 77.2 |
| C-N | C[N]C + NC1C[CH]C(=O)CC1 | 69.8 |
| C-N | CN(C)C1C[CH]CCC1=O + [NH2] | 86.9 |
| C-H | [CH2]N(C)C1CC(N)CCC1=O + [H] | 93.4 |
| C-H | CN(C)[C]1CC(N)CCC1=O + [H] | 79.1 |
| C-H | CN(C)C1[CH]C(N)CCC1=O + [H] | 98.7 |
| C-H | CN(C)C1C[C](N)CCC1=O + [H] | 92.0 |
| N-H | CN(C)C1CC([NH])CCC1=O + [H] | 100.6 |
| C-H | CN(C)C1CC(N)[CH]CC1=O + [H] | 99.3 |
| C-H | CN(C)C1CC(N)C[CH]C1=O + [H] | 92.8 |

### CC(=O)c1ncon1

| bond | radicals formed | bond dissociation enthalpy (kcal/mol) |
| --- | --- | --- |
| C-C | [CH3] + O=[C]c1ncon1 | 88.8 |
| C-C | C[C]=O + [c]1ncon1 | 100.8 |
| C-H | [CH2]C(=O)c1ncon1 + [H] | 95.8 |
| C-H | CC(=O)c1n[c]on1 + [H] | 119.7 |

### CC(=O)CC=CCN(C)C

| bond | radicals formed | bond dissociation enthalpy (kcal/mol) |
| --- | --- | --- |
| C-C | [CH3] + CN(C)CC=CC[C]=O | 84.2 |
| C-C | C[C]=O + [CH2]C=CCN(C)C | 68.6 |
| C-C | [CH2]C(C)=O + [CH]=CCN(C)C | 95.3 |
| C-C | [CH]=CCC(C)=O + [CH2]N(C)C | 93.1 |
| C-N | [CH2]C=CCC(C)=O + C[N]C | 65.3 |
| C-N | C[N]CC=CCC(C)=O + [CH3] | 79.3 |
| C-H | [CH2]C(=O)CC=CCN(C)C + [H] | 96.1 |
| C-H | CC(=O)[CH]C=CCN(C)C + [H] | 80.0 |
| C-H | CC(=O)C[C]=CCN(C)C + [H] | 109.4 |
| C-H | CC(=O)CC=[C]CN(C)C + [H] | 109.3 |
| C-H | CC(=O)CC=C[CH]N(C)C + [H] | 81.5 |
| C-H | [CH2]N(C)CC=CCC(C)=O + [H] | 93.8 |

### O=CCN=CCO

| bond | radicals formed | bond dissociation enthalpy (kcal/mol) |
| --- | --- | --- |
| C-C | [CH]=O + [CH2]N=CCO | 71.0 |
| C-N | [CH2]C=O + [N]=CCO | 69.8 |
| C-C | [CH]=NCC=O + [CH2]O | 89.4 |
| C-O | [CH2]C=NCC=O + [OH] | 84.3 |
| C-H | O=[C]CN=CCO + [H] | 90.0 |
| C-H | O=C[CH]N=CCO + [H] | 81.3 |
| C-H | O=CCN=[C]CO + [H] | 99.6 |
| C-H | O=CCN=C[CH]O + [H] | 78.6 |
| O-H | [O]CC=NCC=O + [H] | 108.5 |